Computed tautomeric equilibria (isolated molecules, 298.15 K, ±0.02 eV)

{"tautomer_a": "CC(N)C(=O)NCBr", "tautomer_b": "CC(=N)C(O)NCBr", "delta_h_a_to_b_ev": 0.803, "delta_g_a_to_b_ev": 0.793}
{"tautomer_a": "CC(N)C(=O)NCBr", "tautomer_b": "C=C(N)C(O)NCBr", "delta_h_a_to_b_ev": 0.984, "delta_g_a_to_b_ev": 1.005}
{"tautomer_a": "CC(N)C(=O)NCBr", "tautomer_b": "CC(N)C(O)=NCBr", "delta_h_a_to_b_ev": 0.647, "delta_g_a_to_b_ev": 0.651}
{"tautomer_a": "CC(N)C(=O)NCBr", "tautomer_b": "CC(N)=C(O)NCBr", "delta_h_a_to_b_ev": 0.977, "delta_g_a_to_b_ev": 0.969}
{"tautomer_a": "CC(N)C(=O)NCC(=O)O", "tautomer_b": "CC(N)=C(O)NCC(=O)O", "delta_h_a_to_b_ev": 1.040, "delta_g_a_to_b_ev": 1.003}
{"tautomer_a": "CC(N)C(=O)NCC(=O)O", "tautomer_b": "CC(N)=C(O)NC=C(O)O", "delta_h_a_to_b_ev": 2.085, "delta_g_a_to_b_ev": 2.070}
{"tautomer_a": "CC(N)C(=O)NCC(=O)O", "tautomer_b": "CC(N)C(=O)NC=C(O)O", "delta_h_a_to_b_ev": 0.803, "delta_g_a_to_b_ev": 0.808}
{"tautomer_a": "CC(N)C(=O)NCC(=O)O", "tautomer_b": "C=C(N)C(O)NCC(=O)O", "delta_h_a_to_b_ev": 1.112, "delta_g_a_to_b_ev": 1.112}
{"tautomer_a": "CC(N)C(=O)NCC(C)(C)C", "tautomer_b": "CC(N)=C(O)NCC(C)(C)C", "delta_h_a_to_b_ev": 1.155, "delta_g_a_to_b_ev": 1.142}
{"tautomer_a": "CC(N)C(=O)NCC(C)(C)C", "tautomer_b": "CC(N)C(O)=NCC(C)(C)C", "delta_h_a_to_b_ev": 0.588, "delta_g_a_to_b_ev": 0.588}
{"tautomer_a": "CC(N)C(=O)NCC(C)(C)C", "tautomer_b": "C=C(N)C(O)NCC(C)(C)C", "delta_h_a_to_b_ev": 1.181, "delta_g_a_to_b_ev": 1.193}
{"tautomer_a": "CC(N)C(=O)NCC(C)(C)C", "tautomer_b": "CC(=N)C(O)NCC(C)(C)C", "delta_h_a_to_b_ev": 0.923, "delta_g_a_to_b_ev": 0.931}
{"tautomer_a": "CC(N)C(=O)NCC(F)(F)F", "tautomer_b": "C=C(N)C(O)NCC(F)(F)F", "delta_h_a_to_b_ev": 1.126, "delta_g_a_to_b_ev": 1.149}
{"tautomer_a": "CC(N)C(=O)NCC(F)(F)F", "tautomer_b": "CC(N)=C(O)NCC(F)(F)F", "delta_h_a_to_b_ev": 1.081, "delta_g_a_to_b_ev": 1.091}
{"tautomer_a": "CC(N)C(=O)NCC(F)(F)F", "tautomer_b": "CC(=N)C(O)NCC(F)(F)F", "delta_h_a_to_b_ev": 0.863, "delta_g_a_to_b_ev": 0.858}
{"tautomer_a": "CC(N)C(=O)NCC(F)(F)F", "tautomer_b": "CC(N)C(O)=NCC(F)(F)F", "delta_h_a_to_b_ev": 0.517, "delta_g_a_to_b_ev": 0.529}
{"tautomer_a": "CC(N)C(=O)NCCO", "tautomer_b": "CC(=N)C(O)NCCO", "delta_h_a_to_b_ev": 1.025, "delta_g_a_to_b_ev": 0.987}
{"tautomer_a": "CC(N)C(=O)NCCO", "tautomer_b": "C=C(N)C(O)NCCO", "delta_h_a_to_b_ev": 1.224, "delta_g_a_to_b_ev": 1.210}
{"tautomer_a": "CC(N)C(=O)NCCO", "tautomer_b": "CC(N)C(O)=NCCO", "delta_h_a_to_b_ev": 0.576, "delta_g_a_to_b_ev": 0.568}
{"tautomer_a": "CC(N)C(=O)NCCO", "tautomer_b": "CC(N)=C(O)NCCO", "delta_h_a_to_b_ev": 1.071, "delta_g_a_to_b_ev": 1.073}
{"tautomer_a": "CC(N)C(=O)NCCc1ccccc1", "tautomer_b": "CC(N)C(O)=NCCc1ccccc1", "delta_h_a_to_b_ev": 0.583, "delta_g_a_to_b_ev": 0.598}
{"tautomer_a": "CC(N)C(=O)NCCc1ccccc1", "tautomer_b": "CC(N)=C(O)NCCc1ccccc1", "delta_h_a_to_b_ev": 1.125, "delta_g_a_to_b_ev": 1.103}
{"tautomer_a": "CC(N)C(=O)NCCc1ccccc1", "tautomer_b": "C=C(N)C(O)NCCc1ccccc1", "delta_h_a_to_b_ev": 1.188, "delta_g_a_to_b_ev": 1.169}
{"tautomer_a": "CC(N)C(=O)NCCc1ccccc1", "tautomer_b": "CC(=N)C(O)NCCc1ccccc1", "delta_h_a_to_b_ev": 0.969, "delta_g_a_to_b_ev": 0.959}
{"tautomer_a": "CC(N)C(=O)NCN", "tautomer_b": "C=C(N)C(O)NCN", "delta_h_a_to_b_ev": 1.098, "delta_g_a_to_b_ev": 1.134}
{"tautomer_a": "CC(N)C(=O)NCN", "tautomer_b": "CC(N)C(O)=NCN", "delta_h_a_to_b_ev": 0.616, "delta_g_a_to_b_ev": 0.616}
{"tautomer_a": "CC(N)C(=O)NCN", "tautomer_b": "CC(=N)C(O)NCN", "delta_h_a_to_b_ev": 0.954, "delta_g_a_to_b_ev": 0.952}
{"tautomer_a": "CC(N)C(=O)NCN", "tautomer_b": "CC(N)=C(O)NCN", "delta_h_a_to_b_ev": 1.021, "delta_g_a_to_b_ev": 1.043}
{"tautomer_a": "CC(N)C(=O)NCO", "tautomer_b": "CC(N)=C(O)NCO", "delta_h_a_to_b_ev": 1.066, "delta_g_a_to_b_ev": 1.056}
{"tautomer_a": "CC(N)C(=O)NCO", "tautomer_b": "C=C(N)C(O)NCO", "delta_h_a_to_b_ev": 1.091, "delta_g_a_to_b_ev": 1.109}
{"tautomer_a": "CC(N)C(=O)NCO", "tautomer_b": "CC(N)C(O)=NCO", "delta_h_a_to_b_ev": 0.681, "delta_g_a_to_b_ev": 0.691}
{"tautomer_a": "CC(N)C(=O)NCO", "tautomer_b": "CC(=N)C(O)NCO", "delta_h_a_to_b_ev": 0.803, "delta_g_a_to_b_ev": 0.807}
{"tautomer_a": "CCC(N)C(=O)NCBr", "tautomer_b": "CCC(N)=C(O)NCBr", "delta_h_a_to_b_ev": 0.917, "delta_g_a_to_b_ev": 0.911}
{"tautomer_a": "CCC(N)C(=O)NCBr", "tautomer_b": "CC=C(N)C(O)NCBr", "delta_h_a_to_b_ev": 0.923, "delta_g_a_to_b_ev": 0.908}
{"tautomer_a": "CCC(N)C(=O)NCBr", "tautomer_b": "CCC(=N)C(O)NCBr", "delta_h_a_to_b_ev": 0.923, "delta_g_a_to_b_ev": 0.907}
{"tautomer_a": "CCC(N)C(=O)NCBr", "tautomer_b": "CCC(N)C(O)=NCBr", "delta_h_a_to_b_ev": 0.644, "delta_g_a_to_b_ev": 0.633}
{"tautomer_a": "CCC(N)C(=O)NCC(=O)O", "tautomer_b": "CCC(N)=C(O)NCC(=O)O", "delta_h_a_to_b_ev": 1.113, "delta_g_a_to_b_ev": 1.075}
{"tautomer_a": "CCC(N)C(=O)NCC(=O)O", "tautomer_b": "CC=C(N)C(O)NC=C(O)O", "delta_h_a_to_b_ev": 2.152, "delta_g_a_to_b_ev": 2.096}
{"tautomer_a": "CCC(N)C(=O)NCC(=O)O", "tautomer_b": "CCC(N)C(O)=NCC(=O)O", "delta_h_a_to_b_ev": 0.526, "delta_g_a_to_b_ev": 0.497}
{"tautomer_a": "CCC(N)C(=O)NCC(=O)O", "tautomer_b": "CC=C(N)C(O)NCC(=O)O", "delta_h_a_to_b_ev": 1.109, "delta_g_a_to_b_ev": 1.060}
{"tautomer_a": "CCC(N)C(=O)NCC(C)(C)C", "tautomer_b": "CCC(=N)C(O)NCC(C)(C)C", "delta_h_a_to_b_ev": 0.962, "delta_g_a_to_b_ev": 0.949}
{"tautomer_a": "CCC(N)C(=O)NCC(C)(C)C", "tautomer_b": "CCC(N)=C(O)NCC(C)(C)C", "delta_h_a_to_b_ev": 1.111, "delta_g_a_to_b_ev": 1.112}
{"tautomer_a": "CCC(N)C(=O)NCC(C)(C)C", "tautomer_b": "CCC(N)C(O)=NCC(C)(C)C", "delta_h_a_to_b_ev": 0.574, "delta_g_a_to_b_ev": 0.574}
{"tautomer_a": "CCC(N)C(=O)NCC(C)(C)C", "tautomer_b": "CC=C(N)C(O)NCC(C)(C)C", "delta_h_a_to_b_ev": 1.137, "delta_g_a_to_b_ev": 1.120}
{"tautomer_a": "CCC(N)C(=O)NCC(C)=O", "tautomer_b": "CCC(N)=C(O)NCC(C)=O", "delta_h_a_to_b_ev": 1.104, "delta_g_a_to_b_ev": 1.126}
{"tautomer_a": "CCC(N)C(=O)NCC(C)=O", "tautomer_b": "CCC(N)=C(O)NC=C(C)O", "delta_h_a_to_b_ev": 1.325, "delta_g_a_to_b_ev": 1.384}
{"tautomer_a": "CCC(N)C(=O)NCC(C)=O", "tautomer_b": "C=C(O)CNC(O)=C(N)CC", "delta_h_a_to_b_ev": 1.522, "delta_g_a_to_b_ev": 1.598}
{"tautomer_a": "CCC(N)C(=O)NCC(C)=O", "tautomer_b": "C=C(O)CN=C(O)C(N)CC", "delta_h_a_to_b_ev": 1.087, "delta_g_a_to_b_ev": 1.166}